**Isomers, calculated (isolated molecules, 298.15 K, ±0.012 eV)**

C9H13N2PS

isomer,enthalpy above the lowest of these (eV)
CP(C)[C@]12CCN[C@@H]1c1ncsc12,1.785
CP(C)[C@]12CCN[C@H]1c1ncsc12,0.000

C18H21N3O2S

isomer,enthalpy above the lowest of these (eV)
CCOC1(C(=O)c2cc(S)n(/C=N\c3ccccc3)n2)CCCC1,0.190
CCOC1(C(=O)c2cc(S)n(/C=N/c3ccccc3)n2)CCCC1,0.000